## Computed interaction energies (gas phase, molecules kept rigid in the shapes that they have in contact, zero with the same shapes far apart, from a machine-learned potential, ±0.1 kcal/mol)

### CO[SiH2][C@@H]1CO1 and CS (methanethiol), Si···S

distance (Å)  energy (kcal/mol)
3.77          -2.1
3.97          -4.1
4.17          -4.6
4.37          -4.3
4.57          -3.8
4.87          -2.9
5.17          -2.1
5.67          -1.2
6.17          -0.7
7.17          -0.3
8.17          -0.1
10.17         0.0

### C=CC[C@@H](N)[SiH3] and c1cc[nH]c1 (pyrrole), N···H

distance (Å)  energy (kcal/mol)
1.62          -3.5
1.82          -7.4
2.02          -8.2
2.22          -7.8
2.42          -6.8
2.72          -5.3
3.02          -3.9
3.52          -2.4
4.02          -1.6
5.02          -0.7
6.02          -0.4
8.02          -0.1

### CP(C)[C@@H]1C=N1 and CO (methanol), N···H

distance (Å)  energy (kcal/mol)
1.58          -2.7
1.78          -6.1
1.98          -6.8
2.18          -6.4
2.38          -5.6
2.68          -4.3
2.98          -3.2
3.48          -1.9
3.98          -1.2
4.98          -0.5
5.98          -0.2
7.98          -0.1

### NC[C@@H]1CN1 and OC=O, N···H

distance (Å)  energy (kcal/mol)
1.30          -3.9
1.50          -12.9
1.70          -14.8
1.90          -13.8
2.10          -11.8
2.40          -8.7
2.70          -6.2
3.20          -3.4
3.70          -2.0
4.70          -0.7
5.70          -0.3
7.70          -0.1

### FC(F)F (fluoroform) and O=CC=O (glyoxal), C···O

distance (Å)  energy (kcal/mol)
2.80          -0.8
3.00          -2.8
3.20          -3.2
3.40          -3.0
3.60          -2.6
3.90          -1.9
4.20          -1.4
4.70          -0.9
5.20          -0.6
6.20          -0.2
7.20          -0.1
9.20          0.0

### C=C(O)CS and CS (methanethiol), H···S

distance (Å)  energy (kcal/mol)
2.01          -3.3
2.21          -6.3
2.41          -7.0
2.61          -6.6
2.81          -5.8
3.11          -4.5
3.41          -3.4
3.91          -2.1
4.41          -1.3
5.41          -0.6
6.41          -0.3
8.41          -0.1